Computed positions (Å) and forces (eV/Å, ±0.009), distorted molecules. Atoms in the order of the SMILES, hydrogens last

NC(=O)[C@@H]1C=C[C@@H]([N+](=O)[O-])C=C1

Energy above the relaxed shape: 0.44 eV

20
positions, forces
N -1.81 0.57 2.10 5.20 -4.15 -4.58
C -0.49 0.83 2.24 0.14 -0.08 -0.06
O -0.05 1.59 3.09 -0.07 -0.03 -0.04
C 0.44 0.15 1.23 0.01 0.03 0.03
C 0.80 1.16 0.19 0.00 0.01 0.01
C 0.62 0.97 -1.12 0.00 0.03 -0.01
C 0.04 -0.29 -1.68 0.01 0.00 -0.03
N 1.06 -0.91 -2.63 0.02 0.00 0.05
O 2.16 -1.18 -2.18 -0.01 0.01 -0.01
O 0.70 -1.10 -3.78 -0.01 -0.01 -0.02
C -0.30 -1.31 -0.65 0.00 -0.02 0.03
C -0.11 -1.12 0.66 -0.01 0.00 -0.03
H -2.16 0.03 1.32 0.09 -0.01 0.01
H -2.38 1.03 2.59 -5.37 4.25 4.66
H 1.34 -0.08 1.82 0.00 0.00 -0.01
H 1.20 2.10 0.55 0.00 -0.01 0.00
H 0.88 1.74 -1.82 0.00 0.00 0.00
H -0.80 -0.09 -2.33 0.00 0.00 0.00
H -0.69 -2.25 -1.01 0.00 0.00 0.00
H -0.37 -1.91 1.35 0.00 -0.01 0.01

Bond to hydrogen, length, relaxed length, force on H away from its neighbour:
N1–H13 1.01 1.01 -0.03
N1–H14 0.88 1.00 8.28
C4–H15 1.10 1.10 -0.01
C5–H16 1.08 1.08 -0.01
C6–H17 1.07 1.07 0.00
C7–H18 1.08 1.08 0.00
C11–H19 1.08 1.08 0.00
C12–H20 1.08 1.08 0.01

O=NOC/C=C/Cc1ccccc1

Energy above the relaxed shape: 2.44 eV

24
positions, forces
O 0.07 4.45 3.08 0.65 1.68 4.47
N -0.05 4.07 2.02 -1.96 -1.01 -4.16
O 1.06 3.40 1.58 0.59 -1.45 -1.23
C 0.81 2.79 0.28 5.12 1.98 -1.83
C 0.50 1.38 0.23 -0.32 0.06 5.61
C 0.33 0.76 1.45 -1.20 -2.43 -4.92
C -0.12 -0.76 1.35 1.40 1.54 4.80
C -0.35 -1.44 0.12 3.56 0.36 -1.07
C -1.53 -1.33 -0.46 -1.14 -2.25 -4.98
C -1.64 -1.93 -1.87 -5.44 4.25 6.12
C -0.63 -2.48 -2.43 1.82 -1.86 -3.02
C 0.63 -2.49 -1.85 1.46 -0.13 1.63
C 0.82 -1.98 -0.56 -5.06 -0.33 -2.97
H 1.95 2.94 -0.26 -2.99 -0.29 1.27
H 0.16 3.36 -0.35 -0.61 0.78 0.06
H 0.37 0.94 -0.70 -0.32 -1.00 -1.63
H 0.47 1.22 2.38 0.09 0.34 0.77
H 0.70 -1.23 1.94 -0.47 -0.28 -0.31
H -1.01 -0.93 1.97 0.06 0.41 0.25
H -2.40 -0.89 -0.02 -0.34 0.29 0.33
H -2.69 -1.79 -2.21 1.15 -0.63 -0.51
H -0.88 -2.89 -3.40 0.85 -0.25 -0.24
H 1.45 -2.98 -2.36 0.01 0.18 -0.02
H 1.72 -1.95 -0.12 3.08 0.02 1.60

Bond to hydrogen, length, relaxed length, force on H away from its neighbour:
C4–H14 1.27 1.09 -3.26
C4–H15 1.07 1.09 0.75
C5–H16 1.04 1.09 1.93
C6–H17 1.05 1.09 0.85
C7–H18 1.11 1.09 -0.39
C7–H19 1.10 1.10 0.03
C9–H20 1.07 1.08 0.53
C10–H21 1.11 1.08 -1.01
C11–H22 1.08 1.07 0.11
C12–H23 1.08 1.08 -0.06
C13–H24 1.00 1.08 3.47

N#Cc1ccc(CC(=O)CC=O)cc1

Energy above the relaxed shape: 0.36 eV

23
positions, forces
N -2.10 2.46 -4.12 0.01 -0.01 0.02
C -1.77 2.01 -3.10 -0.02 0.01 -0.04
C -1.36 1.44 -1.85 0.02 0.01 0.01
C -0.21 1.90 -1.22 0.00 -0.03 0.03
C 0.18 1.35 -0.01 0.01 0.02 -0.03
C -0.57 0.34 0.59 -0.03 0.00 -0.01
C -0.13 -0.30 1.88 -0.04 -0.03 0.03
C 0.49 -1.67 1.69 -0.03 0.09 0.00
O 0.21 -2.60 2.41 0.02 0.01 -0.03
C 1.48 -1.86 0.56 -1.72 5.80 0.13
C 2.72 -1.00 0.64 -0.04 0.11 0.00
O 2.87 -0.09 1.41 0.03 0.00 -0.01
C -1.73 -0.11 -0.05 0.02 0.01 0.01
C -2.13 0.43 -1.26 0.01 -0.01 0.01
H 0.37 2.69 -1.68 0.00 0.01 0.00
H 1.08 1.71 0.48 -0.01 0.00 0.00
H 0.62 0.32 2.36 0.01 0.01 0.01
H -0.97 -0.43 2.56 0.01 0.01 -0.01
H 1.01 -1.64 -0.40 -0.03 0.10 0.00
H 1.76 -2.78 0.54 1.78 -6.10 -0.11
H 3.50 -1.25 -0.10 0.00 -0.01 0.01
H -2.32 -0.89 0.41 0.00 -0.01 0.00
H -3.02 0.08 -1.75 -0.01 0.00 -0.01

Bond to hydrogen, length, relaxed length, force on H away from its neighbour:
C4–H15 1.08 1.08 0.01
C5–H16 1.09 1.09 -0.01
C7–H17 1.09 1.09 0.02
C7–H18 1.09 1.09 -0.02
C10–H19 1.09 1.09 0.03
C10–H20 0.96 1.09 6.35
C11–H21 1.10 1.10 0.00
C13–H22 1.08 1.08 0.01
C14–H23 1.07 1.07 0.01